## Calculated reaction enthalpies from bond strengths (isolated molecules, 298.15 K, bond dissociation enthalpies in kJ/mol, ±2 kJ/mol)

C#Cc1ccc(C(F)(F)F)nn1 + Cl (hydrogen chloride) -> FC(F)(F)c1ccc(Cl)nn1 + C#C (acetylene): ΔH 47.8 kJ/mol
  broken: C-C in C#Cc1ccc(C(F)(F)F)nn1 563.4, Cl-H in Cl (hydrogen chloride) 431.1
  formed: C-Cl in FC(F)(F)c1ccc(Cl)nn1 389.5, C-H in C#C (acetylene) 557.2